Enthalpies of isomers (calculated, isolated molecules, 298.15 K)

C8H12OS (±0.8 kJ/mol)

| isomer | enthalpy above the lowest of these (kJ/mol) |
| --- | --- |
| C[S@@](=O)[C@H]1C=C(C2CC2)C1 | 0.0 |
| C[S@@](=O)[C@@H]1C=C(C2CC2)C1 | 3.5 |

C4H5BrF2O (±1.5 kJ/mol)

| isomer | enthalpy above the lowest of these (kJ/mol) |
| --- | --- |
| O=C(CBr)CC(F)F | 0.0 |
| FC(F)/C=C/OCBr | 89.0 |
| O/C(=C\C(F)F)CBr | 36.6 |
| FC(F)CO/C=C\Br | 104.9 |

C11H18O (±2 kJ/mol)

| isomer | enthalpy above the lowest of these (kJ/mol) |
| --- | --- |
| C#CCC[C@@H](CC(C)=O)C(C)C | 185.5 |
| C1C[C@@H]2C[C@@H]3CCO[C@@H]3C[C@H]2C1 | 30.5 |
| C#CC[C@H]1CC[C@H](CCO)CC1 | 180.2 |
| CC(=O)C[C@@H]1C[C@H]2CCC[C@@H]1C2 | 0.0 |
| CC(=O)C/C=C(\C(C)C)C1CC1 | 156.8 |
| C=CO[C@@H](/C=C/C1CCC1)CC | 243.4 |
| C1CC[C@@H]2O[C@@H]3CC[C@@H]3C[C@H]2C1 | 83.3 |
| C#C[C@@H]1CCC[C@@H](C(C)(C)C)O1 | 194.8 |

C10H7F3N2 (±1 kJ/mol)

| isomer | enthalpy above the lowest of these (kJ/mol) |
| --- | --- |
| N#Cc1ccc([C@@H]2N[C@@H]2C(F)(F)F)cc1 | 9.4 |
| N#Cc1ccc([C@@H]2N[C@H]2C(F)(F)F)cc1 | 0.0 |

C12H14N4O4S (±1.3 kJ/mol)

| isomer | enthalpy above the lowest of these (kJ/mol) |
| --- | --- |
| O=C[C@@H]1C[C@@H]2[C@@H]3CNO[C@@H]3O[C@]2(CC(=O)c2nnc[nH]2)S1 | 20.0 |
| O=C[C@@H]1C[C@@H]2[C@H]3CNO[C@H]3O[C@@]2(CC(=O)c2nnc[nH]2)S1 | 69.7 |
| O=C[C@@H]1C[C@H]2[C@@H]3CNO[C@@H]3O[C@@]2(CC(=O)c2nnc[nH]2)S1 | 0.0 |

C8H12F3O2P (±1 kJ/mol)

| isomer | enthalpy above the lowest of these (kJ/mol) |
| --- | --- |
| C=C[C@@H](O/C=C/OC(F)(F)F)P(C)C | 6.6 |
| C=C[C@@H](O/C=C\OC(F)(F)F)P(C)C | 0.0 |